**Reaction thermochemistry, calculated (isolated molecules, 298.15 K, ±0.03 eV)**

reaction: heat of reaction (eV); ΔG (eV)
CC(C)(CC(F)F)C1CCCCO1 + C -> CC(C)CC(F)F + CC1CCCCO1: 0.135; -0.008
CC(C)(CC(F)F)C1CCCCO1 + ClCl -> CC(C)(CC(F)F)C1(Cl)CCCCO1 + Cl: -1.429; -1.369